Enthalpies of homolysis (computed, gas phase, 298.15 K, ±0.5 kcal/mol)

CN=CCS(C)(=O)=O

bond,radicals formed,enthalpy of homolysis (kcal/mol)
C-S,[CH2]C=NC + C[S](=O)=O,60.9
C-S,CN=CC[S](=O)=O + methyl radical ([CH3]),73.2
C-N,methyl radical ([CH3]) + CS(=O)(=O)CC=[N],76.4
C-H,[CH2]N=CCS(C)(=O)=O + hydrogen atom ([H]),88.3
C-H,CN=C[CH]S(C)(=O)=O + hydrogen atom ([H]),92.6
C-C,[CH]=NC + [CH2]S(C)(=O)=O,93.0
C-H,CN=[C]CS(C)(=O)=O + hydrogen atom ([H]),98.5
C-H,[CH2]S(=O)(=O)CC=NC + hydrogen atom ([H]),104.4

CC(C)c1cc(CN)nc(O)n1

bond,radicals formed,enthalpy of homolysis (kcal/mol)
C-N,[CH2]c1cc(C(C)C)nc(O)n1 + amino radical ([NH2]),75.8
C-H,CC(C)c1cc([CH]N)nc(O)n1 + hydrogen atom ([H]),76.4
C-C,methyl radical ([CH3]) + C[CH]c1cc(CN)nc(O)n1,77.8
C-H,C[C](C)c1cc(CN)nc(O)n1 + hydrogen atom ([H]),86.5
C-C,CC(C)c1c[c]nc(O)n1 + [CH2]N,92.8
C-C,isopropyl radical (C[CH]C) + NCc1c[c]nc(O)n1,99.0
N-H,CC(C)c1cc(C[NH])nc(O)n1 + hydrogen atom ([H]),100.1
C-H,[CH2]C(C)c1cc(CN)nc(O)n1 + hydrogen atom ([H]),102.6
O-H,CC(C)c1cc(CN)nc([O])n1 + hydrogen atom ([H]),102.7
C-H,CC(C)c1[c]c(CN)nc(O)n1 + hydrogen atom ([H]),115.4
C-O,CC(C)c1cc(CN)n[c]n1 + hydroxyl radical ([OH]),117.5

Cc1nc(C(C)C)c[nH]1

bond,radicals formed,enthalpy of homolysis (kcal/mol)
C-C,C[CH]c1c[nH]c(C)n1 + methyl radical ([CH3]),77.7
C-H,C[C](C)c1c[nH]c(C)n1 + hydrogen atom ([H]),86.5
C-H,[CH2]c1nc(C(C)C)c[nH]1 + hydrogen atom ([H]),89.5
N-H,CC1=NC(C(C)C)=C[N]1 + hydrogen atom ([H]),91.1
C-H,[CH2]C(C)c1c[nH]c(C)n1 + hydrogen atom ([H]),102.4
C-C,Cc1n[c]c[nH]1 + isopropyl radical (C[CH]C),107.4
C-C,methyl radical ([CH3]) + CC(C)c1c[nH][c]n1,109.4
C-H,Cc1nc(C(C)C)[c][nH]1 + hydrogen atom ([H]),120.1

COc1ccc(C2C(=O)OCC2C(C)(C)C)cc1

bond,radicals formed,enthalpy of homolysis (kcal/mol)
C-O,methyl radical ([CH3]) + CC(C)(C)C1COC(=O)C1c1ccc([O])cc1,64.6
C-H,COc1ccc([C]2C(=O)OCC2C(C)(C)C)cc1 + hydrogen atom ([H]),81.4
C-C,COc1ccc(C2[CH]COC2=O)cc1 + tert-butyl radical (C[C](C)C),85.5
C-C,COc1ccc(C2C(=O)OCC2[C](C)C)cc1 + methyl radical ([CH3]),85.5
C-H,COc1ccc(C2[C](C(C)(C)C)COC2=O)cc1 + hydrogen atom ([H]),96.6
C-H,COc1ccc(C2C(=O)O[CH]C2C(C)(C)C)cc1 + hydrogen atom ([H]),96.7
C-H,[CH2]Oc1ccc(C2C(=O)OCC2C(C)(C)C)cc1 + hydrogen atom ([H]),97.6
C-C,COc1cc[c]cc1 + CC(C)(C)C1[CH]C(=O)OC1,97.7
C-H,[CH2]C(C)(C)C1COC(=O)C1c1ccc(OC)cc1 + hydrogen atom ([H]),101.6
C-O,methoxy radical (C[O]) + CC(C)(C)C1COC(=O)C1c1cc[c]cc1,102.0
C-H,COc1c[c]c(C2C(=O)OCC2C(C)(C)C)cc1 + hydrogen atom ([H]),112.3
C-H,COc1[c]cc(C2C(=O)OCC2C(C)(C)C)cc1 + hydrogen atom ([H]),112.6